**Computed isomers of C14H22F2N4OSSi (gas phase, 298.15 K, ±0.3 kcal/mol)**

isomer,ΔH relative to the lowest isomer listed (kcal/mol)
C[Si](C)(C)CN[C@@]1(C#N)CCN(C#N)[C@@]2(C(F)F)S[C@H](O)C[C@@H]12,0.0
C[Si](C)(C)CN[C@@]1(C#N)CCN(C#N)[C@]2(C(F)F)S[C@@H](O)C[C@@H]21,3.2
C[Si](C)(C)CN[C@@]1(C#N)CCN(C#N)[C@@]2(C(F)F)S[C@@H](O)C[C@@H]12,4.1
C[Si](C)(C)CN[C@@]1(C#N)CCN(C#N)[C@@]2(C(F)F)S[C@H](O)C[C@H]12,8.9